## Vibrations, calculated (isolated molecules, harmonic)

### O=C(/C=C\O)CS, C4H6O2S

Frequencies (harmonic, cm-1): 38, 81, 197, 231, 274, 370, 396, 514, 647, 756, 767, 790, 822, 906, 931, 1013, 1026, 1114, 1146, 1244, 1266, 1297, 1414, 1466, 1493, 1639, 1697, 2703, 3083, 3156, 3190, 3232, 3306
Zero-point energy: 2.616 eV
Entropy at 298.15 K (vibrations below 60 cm^-1 counted as 60): 364.7 J/(mol K)
Rotational constants (GHz): 5.205, 1.123, 1.032

### CN(CCN)C(=O)C[S@](C)=O, C6H14N2O2S

Frequencies (harmonic, cm-1): 52, 70, 92, 118, 134, 150, 191, 198, 212, 248, 292, 329, 333, 363, 405, 436, 448, 522, 586, 645, 696, 740, 796, 879, 881, 904, 930, 964, 996, 1008, 1084, 1089, 1114, 1133, 1150, 1171, 1206, 1233, 1265, 1331, 1342, 1365, 1393, 1424, 1434, 1455, 1460, 1466, 1472, 1496, 1506, 1508, 1542, 1677, 1702, 3019, 3037, 3045, 3070, 3085, 3092, 3122, 3133, 3151, 3160, 3164, 3171, 3476, 3578
Zero-point energy: 5.762 eV
Entropy at 298.15 K (vibrations below 60 cm^-1 counted as 60): 470.7 J/(mol K)
Rotational constants (GHz): 1.396, 0.712, 0.671